**Computed reaction thermochemistry (isolated molecules, 298.15 K, ±0.7 kcal/mol)**

reaction	ΔH (kcal/mol)
CN(C)C(F)CCC(=O)O + methane (C) ⇌ CCCC(=O)O + CN(C)CF	6.8
CN(C)C(F)CCC(=O)O ⇌ CCC(F)N(C)C + carbon dioxide (O=C=O)	-6.1
CN(C)C(F)CCC(=O)O + methylamine (CN) ⇌ CNC(=O)CCC(F)N(C)C + water (O)	-6.6
CN(C)C(F)CCC(=O)O + chlorine (ClCl) ⇌ CN(C)C(F)(Cl)CCC(=O)O + hydrogen chloride (Cl)	-31.9
CN(C)C(F)CCC(=O)O + chlorine (ClCl) ⇌ CN(CCl)C(F)CCC(=O)O + hydrogen chloride (Cl)	-31.2
CN(C)C(F)CCC(=O)O + methanol (CO) ⇌ COC(=O)CCC(F)N(C)C + water (O)	-5.0
CN(C)C(F)CCC(=O)O + methane (C) ⇌ CCCC(F)N(C)C + formic acid (O=CO)	10.4
CN(C)C(F)COC(F)(F)F + chlorine (ClCl) ⇌ CN(C)C(F)C(Cl)OC(F)(F)F + hydrogen chloride (Cl)	-26.9
CN(C)C(F)COC(F)(F)F + methane (C) ⇌ CCOC(F)(F)F + CN(C)CF	2.5
CN(C)C(F)COC(F)(F)F + chlorine (ClCl) ⇌ CN(CCl)C(F)COC(F)(F)F + hydrogen chloride (Cl)	-29.1
CN(C)C(F)COC(F)(F)F + methane (C) ⇌ CC(F)N(C)C + COC(F)(F)F	1.9
CN(C)CC(F)C(C)(C)C + methane (C) ⇌ CC(C)(C)CF + CCN(C)C	4.6
CN(C)CC(F)C(C)(C)C + chlorine (ClCl) ⇌ CN(C)CC(F)C(C)(C)CCl + hydrogen chloride (Cl)	-28.5
CN(C)CC(F)C(C)(C)C + chlorine (ClCl) ⇌ CN(C)CC(F)(Cl)C(C)(C)C + hydrogen chloride (Cl)	-30.4
CN(C)CC(F)C(C)(C)C + methane (C) ⇌ neopentane (CC(C)(C)C) + CN(C)CCF	5.4
COC(=O)C(F)C[N+](=O)[O-] + water (O) ⇌ methanol (CO) + O=C(O)C(F)C[N+](=O)[O-]	6.1
COC(=O)C(F)C[N+](=O)[O-] + methane (C) ⇌ methyl acetate (COC(C)=O) + O=[N+]([O-])CCF	0.1
COC(=O)C(F)C[N+](=O)[O-] + chlorine (ClCl) ⇌ COC(=O)C(F)(Cl)C[N+](=O)[O-] + hydrogen chloride (Cl)	-26.5
COC(=O)C(F)C[N+](=O)[O-] + methane (C) ⇌ CC[N+](=O)[O-] + COC(=O)CF	3.2
COC(=O)C(F)C[N+](=O)[O-] + chlorine (ClCl) ⇌ O=C(OCCl)C(F)C[N+](=O)[O-] + hydrogen chloride (Cl)	-26.6
COC(=O)C(F)C[N+](=O)[O-] + 3 hydrogen ([H][H]) ⇌ COC(=O)C(F)CN + 2 water (O)	-106.9